## Computed geometry and vibrations (gas phase, Å, at the energy minimum)

### C#CCCN(C=O)Cc1cccs1, C10H11NOS

24
C10H11NOS
C 0.1333 1.2219 3.2940
C 1.0247 0.8962 2.5502
C 2.0889 0.4876 1.6348
C 1.5531 -0.0777 0.3191
N 0.7993 0.9023 -0.4411
C 1.4808 1.8168 -1.1716
O 2.6938 1.8870 -1.2238
C -0.6514 0.8889 -0.4011
C -1.2374 -0.3861 -0.9240
C -2.0978 -1.2313 -0.2813
C -2.4631 -2.3569 -1.0716
C -1.8633 -2.3430 -2.2970
S -0.8591 -0.9698 -2.4975
H -0.6388 1.5135 3.9618
H 2.7066 -0.2710 2.1177
H 2.7323 1.3384 1.4114
H 0.9025 -0.9315 0.5025
H 2.3958 -0.4002 -0.2898
H 0.8199 2.5019 -1.7233
H -0.9967 1.0292 0.6240
H -0.9963 1.7431 -0.9856
H -2.4492 -1.0519 0.7243
H -3.1289 -3.1397 -0.7437
H -1.9489 -3.0677 -3.0885

Frequencies (harmonic, cm-1): 22, 25, 49, 68, 91, 150, 185, 240, 277, 300, 334, 347, 385, 427, 488, 565, 573, 619, 639, 654, 679, 713, 724, 766, 804, 847, 850, 872, 917, 964, 983, 1024, 1037, 1060, 1066, 1100, 1184, 1196, 1235, 1256, 1278, 1324, 1364, 1371, 1400, 1409, 1426, 1467, 1482, 1484, 1488, 1495, 1582, 1742, 2173, 2986, 3048, 3055, 3068, 3096, 3104, 3127, 3207, 3226, 3255, 3461
Zero-point energy: 495 kJ/mol
Entropy at 298.15 K (vibrations below 60 cm^-1 counted as 60): 479.3 J/(mol K)
Rotational constants (GHz): 1.084, 0.476, 0.370

### C#CCN(C=O)CC(=O)O, C6H7NO3

17
C6H7NO3
C 2.6567 1.2819 1.2471
C 1.4821 1.2987 0.9809
C 0.0509 1.2777 0.6643
N -0.2298 0.5288 -0.5443
C -0.9443 1.0779 -1.5637
O -1.3122 0.4753 -2.5486
C 0.0671 -0.8748 -0.5787
C -0.9063 -1.6831 0.2500
O -1.8238 -1.2371 0.8837
O -0.6011 -2.9908 0.1980
H 3.6919 1.2775 1.4833
H -0.3091 2.2956 0.5187
H -0.5038 0.8518 1.5023
H -1.1446 2.1474 -1.4078
H 1.0773 -1.0607 -0.2124
H 0.0054 -1.2155 -1.6105
H -1.2564 -3.4506 0.7376

Frequencies (harmonic, cm-1): 32, 42, 60, 111, 169, 267, 285, 322, 342, 359, 459, 501, 512, 644, 652, 659, 682, 720, 875, 925, 961, 987, 1019, 1028, 1170, 1211, 1256, 1324, 1331, 1380, 1423, 1438, 1450, 1473, 1493, 1758, 1826, 2180, 2999, 3051, 3070, 3102, 3133, 3460, 3774
Zero-point energy: 334 kJ/mol
Entropy at 298.15 K (vibrations below 60 cm^-1 counted as 60): 423.7 J/(mol K)
Rotational constants (GHz): 1.515, 1.060, 0.748

### C#CCN(C=O)CCF, C6H8FNO

17
C6H8FNO
C 0.2614 -1.2964 -2.9663
C 0.1325 -1.3368 -1.7695
C -0.0174 -1.3620 -0.3107
N -0.5395 -0.1164 0.2149
C -1.7663 -0.0494 0.7857
O -2.2422 0.9591 1.2679
C 0.2627 1.0885 0.1314
C 1.0637 1.3225 1.3872
F 1.9771 0.2846 1.5519
H 0.3647 -1.2699 -4.0226
H 0.9454 -1.5800 0.1511
H -0.7045 -2.1594 -0.0289
H -2.2968 -1.0127 0.7723
H -0.4067 1.9348 -0.0174
H 0.9242 1.0025 -0.7298
H 1.6254 2.2532 1.3214
H 0.4162 1.3379 2.2613

Frequencies (harmonic, cm-1): 40, 51, 96, 121, 196, 256, 308, 321, 354, 378, 476, 549, 651, 677, 719, 823, 890, 946, 980, 1012, 1025, 1085, 1124, 1223, 1252, 1280, 1335, 1386, 1404, 1422, 1434, 1459, 1480, 1493, 1517, 1748, 2179, 2992, 3061, 3067, 3072, 3106, 3124, 3138, 3462
Zero-point energy: 351 kJ/mol
Entropy at 298.15 K (vibrations below 60 cm^-1 counted as 60): 408.2 J/(mol K)
Rotational constants (GHz): 1.869, 1.246, 0.872

### C#CCN(C=O)CF, C5H6FNO

14
C5H6FNO
C -0.6770 0.5280 -2.7186
C 0.0321 0.4364 -1.7496
C 0.8837 0.2983 -0.5688
N 0.1009 0.0461 0.6338
C 0.3197 0.8129 1.7476
O 1.0693 1.7588 1.7985
C -0.6897 -1.1209 0.7092
F 0.1042 -2.2495 0.8824
H -1.2944 0.6247 -3.5770
H 1.4412 1.2148 -0.3880
H 1.5982 -0.5113 -0.7210
H -0.2853 0.4809 2.6029
H -1.2439 -1.2641 -0.2151
H -1.3589 -1.0551 1.5636

Frequencies (harmonic, cm-1): 38, 84, 129, 176, 282, 314, 319, 370, 468, 596, 648, 681, 710, 877, 977, 996, 1020, 1030, 1073, 1227, 1282, 1326, 1381, 1432, 1434, 1457, 1496, 1523, 1771, 2183, 3004, 3061, 3087, 3126, 3152, 3462
Zero-point energy: 276 kJ/mol
Entropy at 298.15 K (vibrations below 60 cm^-1 counted as 60): 379.5 J/(mol K)
Rotational constants (GHz): 2.315, 1.691, 1.089